Conformers (computed, isolated molecules, atoms numbered as in the SMILES, hydrogens last, from a machine-learned potential, ±0.004 eV)

**NC=C=CCC1CCC1**

{"conformer": "1", "shape": "H10-N1-C2-C3 16°; C3-C4-C5-C6 -109°; C4-C5-C6-C7 67°", "delta_e_ev": 0.000}
{"conformer": "2", "shape": "H10-N1-C2-C3 141°; C3-C4-C5-C6 -112°; C4-C5-C6-C7 69°", "delta_e_ev": 0.007}
{"conformer": "3", "shape": "H10-N1-C2-C3 142°; C3-C4-C5-C6 -116°; C4-C5-C6-C7 -170°", "delta_e_ev": 0.016}
{"conformer": "4", "shape": "H10-N1-C2-C3 -16°; C3-C4-C5-C6 -108°; C4-C5-C6-C7 173°", "delta_e_ev": 0.028}
{"conformer": "5", "shape": "H10-N1-C2-C3 141°; C3-C4-C5-C6 -114°; C4-C5-C6-C7 172°", "delta_e_ev": 0.031}

**NC=C=CCc1ccc([N+](=O)[O-])cc1**

{"conformer": "1", "shape": "H15-N1-C2-C3 -145°; C3-C4-C5-C6 112°; C4-C5-C6-C7 -75°; C8-C9-N10-O11 -1°", "delta_e_ev": 0.000}
{"conformer": "2", "shape": "H15-N1-C2-C3 -19°; C3-C4-C5-C6 110°; C4-C5-C6-C7 95°; C8-C9-N10-O11 0°", "delta_e_ev": 0.002}
{"conformer": "3", "shape": "H15-N1-C2-C3 -143°; C3-C4-C5-C6 -114°; C4-C5-C6-C7 79°; C8-C9-N10-O11 1°", "delta_e_ev": 0.005}
{"conformer": "4", "shape": "H15-N1-C2-C3 -17°; C3-C4-C5-C6 120°; C4-C5-C6-C7 -79°; C8-C9-N10-O11 0°", "delta_e_ev": 0.011}
{"conformer": "5", "shape": "H15-N1-C2-C3 142°; C3-C4-C5-C6 116°; C4-C5-C6-C7 -74°; C8-C9-N10-O11 -180°", "delta_e_ev": 0.012}

**NCC=C=CCC(F)F**

{"conformer": "1", "shape": "H10-N1-C2-C3 57°; N1-C2-C3-C4 0°; C4-C5-C6-C7 114°; C5-C6-C7-F8 180°", "delta_e_ev": 0.000}
{"conformer": "2", "shape": "H10-N1-C2-C3 -57°; N1-C2-C3-C4 3°; C4-C5-C6-C7 115°; C5-C6-C7-F8 62°", "delta_e_ev": 0.003}
{"conformer": "3", "shape": "H10-N1-C2-C3 -66°; N1-C2-C3-C4 125°; C4-C5-C6-C7 115°; C5-C6-C7-F8 62°", "delta_e_ev": 0.020}
{"conformer": "4", "shape": "H10-N1-C2-C3 -175°; N1-C2-C3-C4 -125°; C4-C5-C6-C7 115°; C5-C6-C7-F8 179°", "delta_e_ev": 0.021}
{"conformer": "5", "shape": "H10-N1-C2-C3 -59°; N1-C2-C3-C4 -1°; C4-C5-C6-C7 122°; C5-C6-C7-F8 58°", "delta_e_ev": 0.035}

18
NCC=C=CCC(F)F conformer 1, 0.000 eV
N 2.26 -1.45 1.26
C 1.09 -2.31 1.23
C -0.23 -1.65 0.86
C -0.35 -0.38 0.57
C -0.44 0.89 0.27
C -0.31 1.42 -1.13
C -1.60 2.02 -1.62
F -1.45 2.49 -2.88
F -1.95 3.08 -0.84
H 2.11 -0.68 1.90
H 2.40 -1.03 0.35
H 1.28 -3.12 0.53
H 0.97 -2.77 2.21
H -1.11 -2.28 0.84
H -0.65 1.61 1.06
H 0.44 2.21 -1.18
H -0.02 0.63 -1.82
H -2.44 1.32 -1.62

18
NCC=C=CCC(F)F conformer 2, 0.003 eV
N 1.75 0.21 -1.85
C 2.60 0.22 -0.67
C 1.93 -0.12 0.65
C 0.68 -0.47 0.77
C -0.58 -0.82 0.87
C -1.70 0.17 1.08
C -2.62 0.21 -0.10
F -3.20 -1.01 -0.28
F -3.63 1.10 0.12
H 1.32 -0.70 -1.95
H 1.00 0.87 -1.73
H 3.05 1.21 -0.58
H 3.42 -0.48 -0.83
H 2.55 -0.08 1.54
H -0.85 -1.86 0.80
H -1.30 1.17 1.23
H -2.30 -0.10 1.95
H -2.13 0.48 -1.04

18
NCC=C=CCC(F)F conformer 3, 0.020 eV
N -3.44 -1.15 -0.86
C -2.40 -0.13 -0.96
C -1.53 -0.18 0.26
C -0.23 -0.32 0.21
C 1.08 -0.44 0.13
C 2.01 0.74 0.06
C 2.90 0.80 1.28
F 3.67 -0.32 1.35
F 3.74 1.86 1.18
H -3.02 -2.07 -0.89
H -4.07 -1.09 -1.64
H -1.77 -0.21 -1.86
H -2.90 0.84 -1.00
H -2.02 -0.12 1.22
H 1.52 -1.43 0.13
H 2.67 0.67 -0.81
H 1.45 1.67 0.00
H 2.35 0.89 2.22

18
NCC=C=CCC(F)F conformer 4, 0.021 eV
N -0.77 2.53 2.23
C -1.25 1.17 2.04
C -0.11 0.28 1.65
C -0.11 -0.47 0.57
C -0.14 -1.21 -0.51
C 0.37 -0.74 -1.84
C 1.57 -1.55 -2.28
F 1.99 -1.12 -3.50
F 1.22 -2.86 -2.42
H -1.50 3.13 2.58
H -0.47 2.92 1.34
H -1.65 0.83 3.00
H -2.06 1.07 1.31
H 0.75 0.27 2.30
H -0.53 -2.22 -0.45
H -0.39 -0.85 -2.62
H 0.67 0.30 -1.80
H 2.41 -1.50 -1.59

**NCC=C=CC[C@@H]1CO1**

{"conformer": "1", "shape": "H10-N1-C2-C3 -67°; N1-C2-C3-C4 108°; C4-C5-C6-C7 -1°; C5-C6-C7-C8 145°", "delta_e_ev": 0.000}
{"conformer": "2", "shape": "H10-N1-C2-C3 57°; N1-C2-C3-C4 0°; C4-C5-C6-C7 120°; C5-C6-C7-C8 141°", "delta_e_ev": 0.031}
{"conformer": "3", "shape": "H10-N1-C2-C3 66°; N1-C2-C3-C4 -123°; C4-C5-C6-C7 119°; C5-C6-C7-C8 142°", "delta_e_ev": 0.056}
{"conformer": "4", "shape": "H10-N1-C2-C3 -176°; N1-C2-C3-C4 -124°; C4-C5-C6-C7 -115°; C5-C6-C7-C8 -92°", "delta_e_ev": 0.066}
{"conformer": "5", "shape": "H10-N1-C2-C3 -177°; N1-C2-C3-C4 -124°; C4-C5-C6-C7 -112°; C5-C6-C7-C8 -91°", "delta_e_ev": 0.066}

**NCC=C=CCCCO**

{"conformer": "1", "shape": "H10-N1-C2-C3 78°; N1-C2-C3-C4 -117°; C4-C5-C6-C7 -87°; C5-C6-C7-C8 56°; C6-C7-C8-O9 54°", "delta_e_ev": 0.000}
{"conformer": "2", "shape": "H10-N1-C2-C3 47°; N1-C2-C3-C4 -98°; C4-C5-C6-C7 -107°; C5-C6-C7-C8 58°; C6-C7-C8-O9 58°", "delta_e_ev": 0.002}
{"conformer": "3", "shape": "H10-N1-C2-C3 174°; N1-C2-C3-C4 124°; C4-C5-C6-C7 -106°; C5-C6-C7-C8 56°; C6-C7-C8-O9 54°", "delta_e_ev": 0.038}
{"conformer": "4", "shape": "H10-N1-C2-C3 175°; N1-C2-C3-C4 122°; C4-C5-C6-C7 -120°; C5-C6-C7-C8 64°; C6-C7-C8-O9 -74°", "delta_e_ev": 0.048}
{"conformer": "5", "shape": "H10-N1-C2-C3 -55°; N1-C2-C3-C4 115°; C4-C5-C6-C7 -117°; C5-C6-C7-C8 66°; C6-C7-C8-O9 63°", "delta_e_ev": 0.058}

**NCC=C=CCCO**

{"conformer": "1", "shape": "H9-N1-C2-C3 -65°; N1-C2-C3-C4 8°; C4-C5-C6-C7 20°; C5-C6-C7-O8 68°; C6-C7-O8-H19 -72°; hydrogen bond O8-H···N1 2.01 Å", "delta_e_ev": 0.000}
{"conformer": "2", "shape": "H9-N1-C2-C3 61°; N1-C2-C3-C4 107°; C4-C5-C6-C7 14°; C5-C6-C7-O8 65°; C6-C7-O8-H19 -43°", "delta_e_ev": 0.174}
{"conformer": "3", "shape": "H9-N1-C2-C3 -67°; N1-C2-C3-C4 124°; C4-C5-C6-C7 107°; C5-C6-C7-O8 -64°; C6-C7-O8-H19 49°", "delta_e_ev": 0.185}
{"conformer": "4", "shape": "H9-N1-C2-C3 59°; N1-C2-C3-C4 2°; C4-C5-C6-C7 121°; C5-C6-C7-O8 62°; C6-C7-O8-H19 -178°", "delta_e_ev": 0.203}
{"conformer": "5", "shape": "H9-N1-C2-C3 -64°; N1-C2-C3-C4 123°; C4-C5-C6-C7 -117°; C5-C6-C7-O8 -62°; C6-C7-O8-H19 177°", "delta_e_ev": 0.230}

19
NCC=C=CCCO conformer 1, 0.000 eV
N 0.88 -1.33 -1.32
C -0.32 -0.98 -2.07
C -0.93 0.28 -1.53
C -0.34 1.02 -0.63
C 0.30 1.65 0.33
C 0.16 1.29 1.79
C -0.37 -0.11 2.03
O 0.54 -1.11 1.63
H 1.59 -0.62 -1.46
H 1.26 -2.21 -1.66
H -1.04 -1.79 -1.94
H -0.15 -0.87 -3.14
H -1.91 0.57 -1.91
H 0.96 2.46 0.07
H 1.14 1.38 2.26
H -0.49 2.02 2.28
H -0.54 -0.25 3.09
H -1.33 -0.23 1.52
H 0.59 -1.15 0.66

19
NCC=C=CCCO conformer 2, 0.174 eV
N 0.48 1.52 2.26
C 0.07 2.09 0.97
C 0.77 1.48 -0.22
C 0.18 0.67 -1.06
C -0.44 -0.22 -1.81
C -0.49 -1.69 -1.48
C -0.04 -2.00 -0.06
O -0.92 -1.44 0.91
H 1.47 1.68 2.41
H 0.35 0.52 2.25
H 0.25 3.16 1.00
H -1.01 1.95 0.87
H 1.82 1.70 -0.35
H -0.94 0.11 -2.71
H -1.51 -2.05 -1.62
H 0.14 -2.24 -2.18
H 0.98 -1.63 0.09
H -0.05 -3.07 0.11
H -1.13 -0.55 0.62

19
NCC=C=CCCO conformer 3, 0.185 eV
N -2.11 0.42 3.12
C -1.73 -0.43 1.99
C -1.22 0.42 0.87
C -0.04 0.27 0.32
C 1.14 0.08 -0.21
C 1.40 -0.78 -1.42
C 1.70 0.08 -2.64
O 0.60 0.89 -3.00
H -1.28 0.85 3.51
H -2.53 -0.13 3.85
H -0.98 -1.19 2.23
H -2.63 -0.95 1.66
H -1.87 1.22 0.53
H 1.99 0.61 0.21
H 0.52 -1.40 -1.63
H 2.25 -1.44 -1.23
H 2.58 0.70 -2.44
H 1.91 -0.55 -3.50
H 0.29 1.33 -2.20

19
NCC=C=CCCO conformer 4, 0.203 eV
N 2.33 1.01 0.88
C 2.25 1.79 -0.34
C 0.95 1.71 -1.11
C -0.09 1.03 -0.71
C -1.12 0.32 -0.30
C -1.33 -1.12 -0.66
C -1.40 -2.02 0.56
O -2.52 -1.60 1.33
H 2.17 0.04 0.67
H 1.58 1.29 1.50
H 3.06 1.47 -1.00
H 2.45 2.83 -0.10
H 0.89 2.28 -2.03
H -1.86 0.78 0.34
H -2.27 -1.23 -1.21
H -0.53 -1.47 -1.31
H -1.52 -3.06 0.25
H -0.48 -1.93 1.14
H -2.56 -2.14 2.12